Calculated positions (Å) and forces (kcal/mol/Å, ±0.2), a distorted molecule. Atoms in the order of the SMILES, hydrogens last

**CC(C)C(=O)CC(=O)C1CC1**

Energy above the relaxed shape: 157.3 kcal/mol

atom  x (Å)   y (Å)   z (Å)   Fx (kcal/mol/Å)  Fy (kcal/mol/Å)  Fz (kcal/mol/Å)
C1    0.986   -0.644  -1.754  86.9             66.7             -121.8
C2    0.128   0.557   -2.191  -36.2            33.3             10.5
C3    1.062   1.808   -2.764  -57.7            -63.5            106.7
C4    -0.581  1.103   -0.888  -128.3           -575.9           -308.3
O5    -0.342  1.910   -0.331  153.1            559.4            347.7
C6    -1.565  -0.124  -0.045  28.9             -13.2            -102.7
C7    -0.937  -0.891  0.981   72.7             -19.8            35.0
O8    -0.658  -2.088  1.003   -19.8            4.8              -24.4
C9    -0.328  -0.083  2.104   -114.1           54.1             -7.0
C10   0.779   -0.573  2.874   60.2             43.6             23.9
C11   -0.696  -0.762  3.451   84.7             -129.6           -108.1
H12   0.463   -1.465  -1.508  -37.1            -62.7            33.2
H13   1.502   -0.963  -2.950  -25.0            15.7             84.0
H14   1.868   -0.324  -1.104  -32.6            -16.0            -16.2
H15   -0.787  0.283   -2.837  42.0             3.1              8.9
H16   1.804   1.824   -1.884  -16.9            20.1             -48.3
H17   0.326   2.574   -2.905  9.4              23.9             6.3
H18   1.278   1.377   -3.655  44.1             -14.8            -61.6
H19   -2.349  0.423   0.258   -59.0            53.5             38.0
H20   -1.955  -0.654  -0.898  -2.0             -25.3            -0.4
H21   -0.751  1.007   2.075   38.9             -41.0            3.9
H22   1.566   0.261   3.161   -47.9            -35.9            3.9
H23   1.390   -1.358  2.411   -22.0            -6.9             10.9
H24   -1.006  -0.308  4.285   -23.5            40.7             63.4
H25   -0.894  -1.984  3.234   1.2              85.8             22.6

Bond to hydrogen, length, relaxed length, force on H away from its neighbour:
C1–H12 1.004 1.088 78.7
C1–H13 1.341 1.090 -88.3
C1–H14 1.141 1.090 -38.9
C2–H15 1.153 1.095 -39.1
C3–H16 1.151 1.089 -47.5
C3–H17 1.072 1.087 9.8
C3–H18 1.013 1.090 69.9
C6–H19 1.003 1.091 86.8
C6–H20 1.077 1.087 13.5
C9–H21 1.170 1.079 -52.4
C10–H22 1.182 1.080 -56.3
C10–H23 1.097 1.079 -11.9
C11–H24 0.999 1.077 78.7
C11–H25 1.257 1.079 -87.5